Calculated electron affinities of radicals (isolated molecules, 298.15 K, ±0.5 kcal/mol)

radical	anion	electron affinity (kcal/mol)
N#C[C](O)CC(=O)CCl	N#C[C-](O)CC(=O)CCl	37.0
N#C[CH]C(O)CC(=O)CC(F)F	N#C[CH-]C(O)CC(=O)CC(F)F	52.6
Cc1ccc([CH]C(=O)CC(O)c2cccs2)cc1	Cc1ccc([CH-]C(=O)CC(O)c2cccs2)cc1	58.3
Cc1ccc(CC(=O)[CH]C(O)c2cccs2)cc1	Cc1ccc(CC(=O)[CH-]C(O)c2cccs2)cc1	58.9
N#CC(O)CC(=O)[CH]Cl	N#CC(O)CC(=O)[CH-]Cl	66.9
Cc1ccc(CC(=O)CC([O])c2cccs2)cc1	Cc1ccc(CC(=O)CC([O-])c2cccs2)cc1	67.9
N#CCC(O)[CH]C(=O)CC(F)F	N#CCC(O)[CH-]C(=O)CC(F)F	71.2
N#CC(O)[CH]C(=O)CCl	N#CC(O)[CH-]C(=O)CCl	74.2
N#CCC([O])CC(=O)CC(F)F	N#CCC([O-])CC(=O)CC(F)F	76.0
N#CCC(O)CC(=O)[CH]C(F)F	N#CCC(O)CC(=O)[CH-]C(F)F	77.7
N#CC([O])CC(=O)CCl	N#CC([O-])CC(=O)CCl	81.1
N#C[CH]C(=O)CC(O)Cl	N#C[CH-]C(=O)CC(O)Cl	83.4